A relaxed molecule: calculated positions (Å); atoms in the order of the SMILES, hydrogens last

C1: at (1.47, 0.87, -1.29)
S2: at (1.61, 0.85, 0.50)
O3: at (3.03, 0.44, 0.78)
C4: at (0.75, -0.76, 0.82)
O5: at (1.59, -1.76, 0.35)
C6: at (-0.63, -0.91, 0.23)
C7: at (-1.58, 0.16, 0.68)
C8: at (-2.68, 0.60, -0.18)
O9: at (-1.50, 1.40, -0.04)
H10: at (0.45, 1.16, -1.56)
H11: at (1.74, -0.11, -1.68)
H12: at (2.18, 1.62, -1.63)
H13: at (0.70, -0.76, 1.92)
H14: at (2.49, -1.46, 0.54)
H15: at (-0.57, -0.92, -0.86)
H16: at (-1.01, -1.88, 0.54)
H17: at (-1.69, 0.30, 1.75)
H18: at (-2.80, 0.14, -1.15)
H19: at (-3.57, 1.03, 0.27)

Bonds of each atom but hydrogen, with their lengths:
C1: S2 1.80, H10 1.09, H11 1.09, H12 1.09
S2: C1 1.80, O3 1.50, C4 1.85
O3: S2 1.50
C4: S2 1.85, O5 1.39, C6 1.51, H13 1.10
O5: C4 1.39, H14 0.97
C6: C4 1.51, C7 1.50, H15 1.09, H16 1.09
C7: C6 1.50, C8 1.46, O9 1.44, H17 1.08
C8: C7 1.46, O9 1.43, H18 1.08, H19 1.09
O9: C7 1.44, C8 1.43

Double bond: S2=O3

C4 [C@H]: H13, O5, C6 anticlockwise seen from S2

SMILES: C[S@](=O)[C@H](O)C[C@@H]1CO1